Bond dissociation enthalpies, computed (gas phase, 298.15 K, ±2 kJ/mol)

COCCC(=O)C=[N+]=[N-]:

{"bond": "C-H", "radicals_formed": "COCCC(=O)[C]=[N+]=[N-] + hydrogen atom, [H]", "bond_dissociation_enthalpy_kj_per_mol": 429}
{"bond": "C-H", "radicals_formed": "CO[CH]CC(=O)C=[N+]=[N-] + hydrogen atom, [H]", "bond_dissociation_enthalpy_kj_per_mol": 405}
{"bond": "C-H", "radicals_formed": "COC[CH]C(=O)C=[N+]=[N-] + hydrogen atom, [H]", "bond_dissociation_enthalpy_kj_per_mol": 405}
{"bond": "C-H", "radicals_formed": "[CH2]OCCC(=O)C=[N+]=[N-] + hydrogen atom, [H]", "bond_dissociation_enthalpy_kj_per_mol": 400}
{"bond": "C-C", "radicals_formed": "COCC[C]=O + [CH]=[N+]=[N-]", "bond_dissociation_enthalpy_kj_per_mol": 365}
{"bond": "C-O", "radicals_formed": "methoxy radical, C[O] + [CH2]CC(=O)C=[N+]=[N-]", "bond_dissociation_enthalpy_kj_per_mol": 350}
{"bond": "C-O", "radicals_formed": "methyl radical, [CH3] + [N-]=[N+]=CC(=O)CC[O]", "bond_dissociation_enthalpy_kj_per_mol": 347}
{"bond": "C-C", "radicals_formed": "[CH2]COC + [N-]=[N+]=C[C]=O", "bond_dissociation_enthalpy_kj_per_mol": 344}
{"bond": "C-C", "radicals_formed": "[CH2]OC + [CH2]C(=O)C=[N+]=[N-]", "bond_dissociation_enthalpy_kj_per_mol": 333}

C=CC(O)C(F)(F)F:

{"bond": "C-F", "radicals_formed": "C=CC(O)[C](F)F + fluorine atom, [F]", "bond_dissociation_enthalpy_kj_per_mol": 534}
{"bond": "C-H", "radicals_formed": "[CH]=CC(O)C(F)(F)F + hydrogen atom, [H]", "bond_dissociation_enthalpy_kj_per_mol": 469}
{"bond": "C-H", "radicals_formed": "C=[C]C(O)C(F)(F)F + hydrogen atom, [H]", "bond_dissociation_enthalpy_kj_per_mol": 462}
{"bond": "O-H", "radicals_formed": "C=CC([O])C(F)(F)F + hydrogen atom, [H]", "bond_dissociation_enthalpy_kj_per_mol": 457}
{"bond": "C-C", "radicals_formed": "vinyl radical, [CH]=C + O[CH]C(F)(F)F", "bond_dissociation_enthalpy_kj_per_mol": 407}
{"bond": "C-H", "radicals_formed": "C=C[C](O)C(F)(F)F + hydrogen atom, [H]", "bond_dissociation_enthalpy_kj_per_mol": 345}
{"bond": "C-O", "radicals_formed": "C=C[CH]C(F)(F)F + hydroxyl radical, [OH]", "bond_dissociation_enthalpy_kj_per_mol": 337}
{"bond": "C-C", "radicals_formed": "C=C[CH]O + F[C](F)F", "bond_dissociation_enthalpy_kj_per_mol": 332}